**Calculated tautomeric equilibria (gas phase, 298.15 K, ±0.4 kcal/mol)**

tautomer A,tautomer B,ΔH (A to B) (kcal/mol),ΔG (A to B) (kcal/mol),B at equilibrium (%)
CC(Cl)C(N)=O,CC(Cl)=C(N)O,22.4,21.9,<1
CC(Cl)C(N)=O,CC(Cl)C(=N)O,12.4,12.7,<1
CC1CCC(=O)CC1,CC1CC=C(O)CC1,9.5,9.6,<1
C#CCNC(=O)C(N)N,C#CCNC(O)C(=N)N,10.6,11.3,<1
C#CCNC(=O)C(N)N,C#CCN=C(O)C(N)N,12.5,13.0,<1
C#CCNC(=O)C(N)N,C#CCNC(O)=C(N)N,24.8,24.5,<1
CC(=O)OBCCO,C=C(O)OBCCO,22.5,21.9,<1
CC(Br)[N+](=O)[O-],CC(Br)=[N+]([O-])O,12.6,11.9,<1
CCc1ccccc1O,CCC1=CC=CCC1=O,16.8,16.1,<1